## Proton affinities (calculated, isolated molecules, 298.15 K, from a machine-learned potential, ±0.5 kcal/mol)

### CC#CC1CCO1

ion formed,atom,proton affinity (kcal/mol)
CC#CC1CC[OH+]1,O,201.5

### O=C=CCC(F)(F)F

ion formed,atom,proton affinity (kcal/mol)
[OH+]=C=CCC(F)(F)F,O,156.0

### C=CC1CCCC(C)O1

ion formed,atom,proton affinity (kcal/mol)
C=CC1CCCC(C)[OH+]1,O,205.2

### CSC(C=O)CC=O

ion formed,atom,proton affinity (kcal/mol)
C[SH+]C(C=O)CC=O,S,195.5

### Fc1nnnn1C#CS

ion formed,atom,proton affinity (kcal/mol)
Fc1n[nH+]nn1C#CS,N,195.5
Fc1[nH+]nnn1C#CS,N,194.4
Fc1nn[nH+]n1C#CS,N,183.6
Fc1nnnn1C#C[SH2+],S,159.9

### CN(C)C1COC(=O)C1

ion formed,atom,proton affinity (kcal/mol)
C[NH+](C)C1COC(=O)C1,N,217.8
CN(C)C1COC(=[OH+])C1,O,202.0
CN(C)C1C[OH+]C(=O)C1,O,183.2

### CB(C)CCC(C)=O

ion formed,atom,proton affinity (kcal/mol)
CB(C)CCC(C)=[OH+],O,201.0